Reaction enthalpies from bond strengths, computed (gas phase, 298.15 K, bond dissociation enthalpies in kJ/mol, from a machine-learned potential, ±1.9 kJ/mol)

CC(C)CSCN + Cl -> CCl + CCCSCN: ΔH 39.0 kJ/mol
  broken: C-C in CC(C)CSCN 364.1, Cl-H in Cl 431.1
  formed: C-Cl in CCl 349.7, C-H in CCCSCN 406.5